Bonds broken and formed (calculated, isolated molecules, 298.15 K, bond dissociation enthalpies in kJ/mol, from a machine-learned potential, ±3 kJ/mol)

O=C(O)C(COC(F)(F)F)c1ccccc1 + C -> CC(C(=O)O)c1ccccc1 + COC(F)(F)F
Broken: C-C in O=C(O)C(COC(F)(F)F)c1ccccc1 310, C-H in C 438
Formed: C-C in CC(C(=O)O)c1ccccc1 308, C-H in COC(F)(F)F 422
ΔH = 748 - 730 = 18 kJ/mol